# Deprotonation enthalpies, calculated (gas phase, 298.15 K, from a machine-learned potential, ±0.5 kcal/mol)

## CC(=O)C1CCCC(CN)C1

ion formed	atom	deprotonation enthalpy (kcal/mol)
CC(=O)[C-]1CCCC(CN)C1	C	366.4
[CH2-]C(=O)C1CCCC(CN)C1	C	367.4
CC(=O)C1CCCC(C[NH-])C1	N	389.8

## O=C(O)CCCO[N+](=O)[O-]

ion formed	atom	deprotonation enthalpy (kcal/mol)
O=C([O-])CCCO[N+](=O)[O-]	O	336.3
O=C(O)[CH-]CCO[N+](=O)[O-]	C	356.8

## CC(=O)NCS(=O)(=O)NCOC(C)=O

ion formed	atom	deprotonation enthalpy (kcal/mol)
CC(=O)NCS(=O)(=O)[N-]COC(C)=O	N	334.5
CC(=O)[N-]CS(=O)(=O)NCOC(C)=O	N	342.2
[CH2-]C(=O)OCNS(=O)(=O)CNC(C)=O	C	348.4
[CH2-]C(=O)NCS(=O)(=O)NCOC(C)=O	C	356.5
CC(=O)N[CH-]S(=O)(=O)NCOC(C)=O	C	358.0